Computed deprotonation enthalpies of N#CC1C=CCC1 (isolated molecules, 298.15 K, ±1.8 kJ/mol)

ion formed: atom, deprotonation enthalpy (kJ/mol)
- N#C[C-]1C=CCC1: C, 1515